Heats of reaction (calculated, isolated molecules, 298.15 K, from a machine-learned potential, ±0.6 kcal/mol):

| reaction | ΔH (kcal/mol) | Gibbs energy of reaction (kcal/mol) |
| --- | --- | --- |
| CC(C)CC(C)C(C)C + ClCl → CC(C)CC(C)(Cl)C(C)C + Cl | -31.4 | -30.0 |
| C=CSC(F)C=C + [H][H] → C=CSC(F)CC | -32.0 | -23.6 |
| CC(C)(C)c1c[nH]c2cc(S(C)(=O)=O)ccc12 + ClCl → CC(C)(C)c1c(Cl)[nH]c2cc(S(C)(=O)=O)ccc12 + Cl | -24.7 | -24.0 |
| C#CCN=CCN(C)C + ClCl → C#CCN=CCN(C)CCl + Cl | -33.4 | -32.7 |
| O=CC(O)C(=O)OCO + C#N → N#CC(O)C(O)C(=O)OCO | -16.9 | -5.5 |
| COC(N)(C#N)CCF + C → CCF + COC(C)(N)C#N | 1.1 | -1.2 |